**Conformers, calculated (gas phase, atoms numbered as in the SMILES, hydrogens last, from a machine-learned potential, ±0.1 kcal/mol)**

C#CCO[C@@]1(NN)CCS[C@@H]2CCCS[C@@H]2C[C@@H]1C

| conformer | shape | energy above the lowest (kcal/mol) |
| --- | --- | --- |
| 1 | C2-C3-O4-C5 -68°; C3-O4-C5-N6 -157°; O4-C5-N6-N7 62°; C5-N6-N7-H24 162°; S10 on C11 axial; C17 on C16 equatorial | 0.00 |
| 2 | C2-C3-O4-C5 -64°; C3-O4-C5-N6 -155°; O4-C5-N6-N7 55°; C5-N6-N7-H24 87°; S10 on C11 axial; C17 on C16 equatorial | 0.01 |
| 3 | C2-C3-O4-C5 97°; C3-O4-C5-N6 -173°; O4-C5-N6-N7 64°; C5-N6-N7-H24 -77°; S10 on C11 axial; C17 on C16 equatorial | 0.63 |
| 4 | C2-C3-O4-C5 141°; C3-O4-C5-N6 23°; O4-C5-N6-N7 58°; C5-N6-N7-H24 -95°; S10 on C11 axial; C17 on C16 equatorial | 4.20 |
| 5 | C2-C3-O4-C5 -69°; C3-O4-C5-N6 75°; O4-C5-N6-N7 49°; C5-N6-N7-H24 -33° | 4.29 |

C#CCO[C@@]1(NN)CCS[C@@H]2CCCS[C@@H]2C[C@H]1C

| conformer | shape | energy above the lowest (kcal/mol) |
| --- | --- | --- |
| 1 | C2-C3-O4-C5 -105°; C3-O4-C5-N6 -56°; O4-C5-N6-N7 -63°; C5-N6-N7-H24 38°; S10 on C11 axial; C17 on C16 equatorial; hydrogen bond N7-H···O4 2.27 Å | 0.00 |
| 2 | C2-C3-O4-C5 -172°; C3-O4-C5-N6 58°; O4-C5-N6-N7 47°; C5-N6-N7-H24 96°; S10 on C11 equatorial; C17 on C16 axial | 0.52 |
| 3 | C2-C3-O4-C5 -105°; C3-O4-C5-N6 -55°; O4-C5-N6-N7 -63°; C5-N6-N7-H24 145°; S10 on C11 equatorial; C17 on C16 axial; hydrogen bond N7-H···O4 2.28 Å | 0.67 |
| 4 | C2-C3-O4-C5 -166°; C3-O4-C5-N6 60°; O4-C5-N6-N7 56°; C5-N6-N7-H24 -79°; S10 on C11 equatorial; C17 on C16 axial | 1.33 |
| 5 | C2-C3-O4-C5 98°; C3-O4-C5-N6 -62°; O4-C5-N6-N7 73°; C5-N6-N7-H24 144°; S10 on C11 equatorial; C17 on C16 axial | 1.85 |

C#CCO[C@@]1(NN)CCS[C@@H]2CCCS[C@H]2C[C@H]1C

| conformer | shape | energy above the lowest (kcal/mol) |
| --- | --- | --- |
| 1 | C2-C3-O4-C5 174°; C3-O4-C5-N6 -176°; O4-C5-N6-N7 48°; C5-N6-N7-H24 -31°; S10 on C11 equatorial; C17 on C16 equatorial | 0.00 |
| 2 | C2-C3-O4-C5 -113°; C3-O4-C5-N6 32°; O4-C5-N6-N7 70°; C5-N6-N7-H24 35°; S10 on C11 equatorial; C17 on C16 equatorial | 0.38 |
| 3 | C2-C3-O4-C5 176°; C3-O4-C5-N6 53°; O4-C5-N6-N7 54°; C5-N6-N7-H24 91°; S10 on C11 equatorial; C17 on C16 equatorial | 0.87 |
| 4 | C2-C3-O4-C5 158°; C3-O4-C5-N6 -65°; O4-C5-N6-N7 -169°; C5-N6-N7-H24 83°; S10 on C11 equatorial; C17 on C16 equatorial | 1.11 |
| 5 | C2-C3-O4-C5 -98°; C3-O4-C5-N6 -54°; O4-C5-N6-N7 -67°; C5-N6-N7-H24 145°; S10 on C11 equatorial; C17 on C16 equatorial | 2.83 |

C#CCO[C@@]1(OC)CCc2cc(C(F)(F)F)c(N)cc2S1

| conformer | shape | energy above the lowest (kcal/mol) |
| --- | --- | --- |
| 1 | C2-C3-O4-C5 -95°; C3-O4-C5-O6 -58°; O4-C5-O6-C7 -55°; C11-C12-C13-F14 125°; C12-C17-N18-H33 162° | 0.00 |
| 2 | C2-C3-O4-C5 -166°; C3-O4-C5-O6 58°; O4-C5-O6-C7 58°; C11-C12-C13-F14 -126°; C12-C17-N18-H33 -162° | 0.01 |
| 3 | C2-C3-O4-C5 155°; C3-O4-C5-O6 -58°; O4-C5-O6-C7 -55°; C11-C12-C13-F14 6°; C12-C17-N18-H33 162° | 0.37 |
| 4 | C2-C3-O4-C5 -166°; C3-O4-C5-O6 -168°; O4-C5-O6-C7 -52°; C11-C12-C13-F14 116°; C12-C17-N18-H33 -29° | 0.65 |
| 5 | C2-C3-O4-C5 103°; C3-O4-C5-O6 65°; O4-C5-O6-C7 166°; C11-C12-C13-F14 -6°; C12-C17-N18-H33 -29° | 0.79 |

C#CCO[C@@H]1C[C@@]2(CF)[C@@H](C#Cc3cn[nH]n3)CC[C@@H]12

| conformer | shape | energy above the lowest (kcal/mol) |
| --- | --- | --- |
| 1 | C2-C3-O4-C5 65°; C3-O4-C5-C6 174°; C6-C7-C8-F9 -168° | 0.00 |
| 2 | C2-C3-O4-C5 66°; C3-O4-C5-C6 174°; C6-C7-C8-F9 -167° | 0.11 |
| 3 | C2-C3-O4-C5 -67°; C3-O4-C5-C6 -75°; C6-C7-C8-F9 -168° | 0.44 |
| 4 | C2-C3-O4-C5 -65°; C3-O4-C5-C6 -168°; C6-C7-C8-F9 -168° | 0.55 |
| 5 | C2-C3-O4-C5 -65°; C3-O4-C5-C6 -168°; C6-C7-C8-F9 -167° | 0.74 |

C#CCO[C@@H]1C[C@@]2(CF)[C@@H]1CC[C@@H]2C#Cc1cn[nH]n1

| conformer | shape | energy above the lowest (kcal/mol) |
| --- | --- | --- |
| 1 | C2-C3-O4-C5 70°; C3-O4-C5-C6 -175°; C6-C7-C8-F9 47° | 0.00 |
| 2 | C2-C3-O4-C5 -64°; C3-O4-C5-C6 -160°; C6-C7-C8-F9 47° | 0.11 |
| 3 | C2-C3-O4-C5 69°; C3-O4-C5-C6 -176°; C6-C7-C8-F9 47° | 0.17 |
| 4 | C2-C3-O4-C5 -67°; C3-O4-C5-C6 -72°; C6-C7-C8-F9 -70° | 0.28 |
| 5 | C2-C3-O4-C5 70°; C3-O4-C5-C6 -86°; C6-C7-C8-F9 48° | 0.53 |